Isomers, calculated (isolated molecules, 298.15 K)

**C8H14O5 (±2 kJ/mol)**

isomer: relative enthalpy (kJ/mol)
CC(=O)O[C@@H](O)CC(=O)CCCO: 0
COC[C@@H](O)CC(=O)CCC(=O)O: 30
COC(=O)CC(=O)C[C@@H](O)CCO: 45
COC(CC(C)=O)(CC(=O)O)OC: 54
COC[C@@H](O)CC(=O)COC(C)=O: 76
COC(=O)C(C[C@@H]1CO1)(OC)OC: 238

**C8H11BO3 (±2 kJ/mol)**

OCCc1cccc(B(O)O)c1: 0
C=C/C=C(\B(O)O)C(=O)C(=C)C: 125

**C13H23N5OS (±4 kJ/mol)**

CN(C)[C@@]1(CCO)C[C@@H]2C[C@@H](CNc3nnsn3)C[C@@H]21: 0
c1nncn1CO[C@@H]1CNCC[C@H]2SCNCC[C@@H]2C1: 4
C[C@@H]1CC[C@H]2[C@@H](C[C@@H](Cn3cnnn3)NO)CC[C@H]2S1: 64

**C10H19N (±0.9 kJ/mol)**

CC[C@@H]1CCC[C@H](C2CC2)N1: 0
CC[C@@H]1CCC[C@@H](C2CC2)N1: 9

**C7H11BO4S (±2 kJ/mol)**

CO[C@@](O)(CB(O)O)c1cccs1: 0
C=C[C@@H](OC(C)=O)S/C=C\B(O)O: 57
C=C[C@@H](S/C=C\B(O)O)C(=O)OC: 73
CS(=O)(=O)/C=C/C=C/C=C/B(O)O: 127

**C5H4F3NO4 (±2 kJ/mol)**

N#C[C@@](O)(CC(=O)O)OC(F)(F)F: 0
O=C(C[N+](=O)[O-])C(=O)CC(F)(F)F: 316

**C9H21N2OP (±2 kJ/mol)**

CP(C)ON[C@@H]1CCC[C@H](CN)C1: 0
CP(C)[C@@H]1C[C@H](CN)CC[C@@H]1NO: 45

**C6H10O (±0.7 kJ/mol)**

CC(C)/C=C/C=O: 0
CC(C)/C=C\C=O: 11